## Electron affinities of radicals (calculated, isolated molecules, 298.15 K, from a machine-learned potential, ±1.8 kJ/mol)

{"radical": "[O]CCCO[SiH3]", "anion": "[O-]CCCO[SiH3]", "electron_affinity_kj_per_mol": 196}